# Bond strengths of O=C(C=CO)Cc1ccc(C(F)(F)F)cc1 (computed, gas phase, 298.15 K, some bonds left out, machine-learned potential, ±0.03 eV)

bond	radicals formed	bond dissociation enthalpy (eV)
C-O	[CH]=CC(=O)Cc1ccc(C(F)(F)F)cc1 + hydroxyl radical, [OH]	5.168
C-F	O=C(C=CO)Cc1ccc([C](F)F)cc1 + fluorine atom, [F]	5.164
C-H	O=C([C]=CO)Cc1ccc(C(F)(F)F)cc1 + hydrogen atom, [H]	5.053
C-H	O=C(C=CO)Cc1c[c]c(C(F)(F)F)cc1 + hydrogen atom, [H]	4.952
C-H	O=C(C=CO)Cc1[c]cc(C(F)(F)F)cc1 + hydrogen atom, [H]	4.910
C-C	O=C(C=CO)Cc1cc[c]cc1 + F[C](F)F	4.797
C-C	O=[C]Cc1ccc(C(F)(F)F)cc1 + [CH]=CO	4.683
C-C	[CH2]C(=O)C=CO + FC(F)(F)c1cc[c]cc1	4.192
O-H	[O]C=CC(=O)Cc1ccc(C(F)(F)F)cc1 + hydrogen atom, [H]	4.108
C-H	O=C([CH]c1ccc(C(F)(F)F)cc1)C=CO + hydrogen atom, [H]	3.617
C-C	O=[C]C=CO + [CH2]c1ccc(C(F)(F)F)cc1	3.268